A distorted molecule, calculated positions (Å) and forces (eV/Å, ±0.009). Atoms in the order of the SMILES, hydrogens last

**CC(C)[C@@H]1C[C@@H]1Oc1ccccc1**

Energy above the relaxed shape: 11.89 eV

29
positions, forces
C -0.10 3.04 2.14 -3.57 -0.02 -2.78
C -0.06 1.59 1.75 -7.90 0.18 5.15
C -0.35 0.74 3.01 2.93 -1.58 4.21
C 1.01 1.07 1.16 11.39 0.50 -4.89
C 1.36 1.52 -0.44 -15.82 -6.26 6.81
C 1.33 -0.01 0.18 -9.93 5.44 1.38
O -0.12 -0.80 0.15 5.80 3.25 -0.85
C -0.22 -1.29 -1.08 -3.54 -3.27 0.84
C -1.53 -2.12 -0.87 16.82 3.20 -26.86
C -1.77 -2.86 -2.20 0.98 2.04 0.54
C -0.88 -2.69 -3.50 -3.42 -0.65 7.54
C 0.32 -2.12 -3.21 -1.00 -1.22 -5.40
C 0.69 -1.31 -2.24 -4.81 0.02 5.97
H 0.63 3.37 2.68 4.28 1.29 3.47
H -1.03 3.47 2.54 0.15 -1.10 0.18
H -0.01 3.63 1.26 0.24 0.53 -1.40
H -1.08 1.43 1.40 0.30 -0.16 -1.96
H -1.17 1.04 3.70 -0.39 -0.16 -1.27
H 0.52 1.10 3.90 -1.58 -1.60 -2.49
H -0.35 -0.50 2.87 0.12 3.60 0.33
H 2.06 1.36 1.68 -2.50 -0.59 -0.46
H 0.42 1.71 -1.00 1.09 0.10 0.25
H 2.17 1.65 -0.73 13.58 3.02 -4.75
H 2.07 -0.60 0.07 4.80 -3.87 -0.04
H -2.02 -2.29 -0.26 -13.35 -4.11 18.41
H -2.63 -3.54 -2.26 0.51 0.46 -0.06
H -1.17 -3.33 -4.25 -0.02 -0.87 -1.79
H 0.91 -2.15 -4.09 1.42 0.00 -0.60
H 1.63 -1.01 -2.25 3.44 1.86 0.52